## Bond lengths and angles, computed (isolated molecules, atoms numbered as in the SMILES, hydrogens last)

### O=C[C@H](Cc1ccncc1)c1ccccc1

| bond | length (Å) |
| --- | --- |
| O1=C2 | 1.206 |
| C2-C3 | 1.513 |
| C3-C4 | 1.534 |
| C4-C5 | 1.500 |
| C5:C6 | 1.391 |
| C6:C7 | 1.390 |
| C7:N8 | 1.335 |
| N8:C9 | 1.336 |
| C9:C10 | 1.389 |
| C3-C11 | 1.511 |
| C11:C12 | 1.396 |
| C12:C13 | 1.390 |
| C13:C14 | 1.391 |
| C14:C15 | 1.390 |
| C15:C16 | 1.391 |
| C10:C5 | 1.393 |
| C16:C11 | 1.393 |

| angle | value (degrees) |
| --- | --- |
| O1-C2-C3 | 124.4 |
| C2-C3-C4 | 111.5 |
| C2-C3-C11 | 109.4 |
| C4-C3-C11 | 112.6 |
| C3-C4-C5 | 111.2 |
| C4-C5-C6 | 121.8 |
| C4-C5-C10 | 121.1 |
| C6-C5-C10 | 117.0 |
| C5-C6-C7 | 119.3 |
| C6-C7-N8 | 123.9 |
| C7-N8-C9 | 116.5 |
| N8-C9-C10 | 123.8 |
| C9-C10-C5 | 119.4 |
| C3-C11-C12 | 120.0 |

### CC(=O)[C@H]1CCCN(C[C@]23CCCC[C@H]2CNCN3)CC1

| bond | length (Å) |
| --- | --- |
| C1-C2 | 1.509 |
| C2=O3 | 1.211 |
| C2-C4 | 1.519 |
| C4-C5 | 1.529 |
| C5-C6 | 1.528 |
| C6-C7 | 1.527 |
| C7-N8 | 1.462 |
| N8-C9 | 1.462 |
| C9-C10 | 1.539 |
| C10-C11 | 1.533 |
| C11-C12 | 1.527 |
| C12-C13 | 1.524 |
| C13-C14 | 1.527 |
| C14-C15 | 1.532 |
| C15-C16 | 1.528 |
| C16-N17 | 1.458 |
| N17-C18 | 1.460 |
| C18-N19 | 1.445 |
| N8-C20 | 1.457 |
| C20-C21 | 1.522 |
| C21-C4 | 1.538 |
| C15-C10 | 1.546 |
| N19-C10 | 1.472 |

| angle | value (degrees) |
| --- | --- |
| C1-C2-O3 | 121.6 |
| C1-C2-C4 | 116.5 |
| O3-C2-C4 | 121.8 |
| C2-C4-C5 | 111.6 |
| C2-C4-C21 | 106.9 |
| C5-C4-C21 | 111.4 |
| C4-C5-C6 | 113.9 |
| C5-C6-C7 | 115.1 |
| C6-C7-N8 | 113.7 |
| C7-N8-C9 | 114.8 |
| C7-N8-C20 | 111.4 |
| C9-N8-C20 | 112.9 |
| N8-C9-C10 | 112.8 |
| C9-C10-C11 | 108.5 |